Enthalpies of isomers (calculated, gas phase, 298.15 K)

**C20H31NS2 (±1.4 kJ/mol)**

isomer	ΔH relative to the lowest isomer listed (kJ/mol)
c1cc(CCC[C@@H]2CC[C@H]3C[C@H]4CCC[C@H]4SCC[C@@H]3C2)ns1	0.0
c1cc(CCC[C@@H]2CC[C@@H]3C[C@@H]4CCC[C@@H]4SCC[C@H]3C2)ns1	6.7
c1cc(CCC[C@@H]2CC[C@H]3C[C@H]4CCC[C@@H]4SCC[C@@H]3C2)ns1	6.9
c1cc(CCC[C@@H]2CC[C@@H]3C[C@@H]4CCC[C@H]4SCC[C@H]3C2)ns1	15.2

**C6H10ClF (±1.5 kJ/mol)**

isomer	ΔH relative to the lowest isomer listed (kJ/mol)
C=CCC[C@@H](F)CCl	0.0
F[C@@H](CCl)C1CCC1	14.6
F[C@@H](CCl)CC1CC1	23.3

**C5H8O3S2 (±0.8 kJ/mol)**

isomer	ΔH relative to the lowest isomer listed (kJ/mol)
O=C(O)[C@@H]1CSCS[C@@H]1O	0.0
O=C(O)[C@@H]1CSCS[C@H]1O	1.9

**C7H5F3O (±2 kJ/mol)**

isomer	ΔH relative to the lowest isomer listed (kJ/mol)
Oc1ccc(C(F)(F)F)cc1	0.0
Oc1cccc(C(F)(F)F)c1	2.4
Oc1ccccc1C(F)(F)F	7.8
C=Cc1cocc1C(F)(F)F	130.9

**C8H15NS2 (±2 kJ/mol)**

isomer	ΔH relative to the lowest isomer listed (kJ/mol)
N[C@@]12CCCC[C@H]1CSCS2	0.0
CS[C@@H]1NC[C@@H]2CSCC[C@H]21	46.2
C1C[C@@H]2CSCC[C@@H]2SCN1	51.2
C1CNS[C@@H]2CCCS[C@@H]2C1	64.7
C1CSC(NCC2CC2)SC1	147.8

**C15H15NO2 (±3 kJ/mol)**

isomer	ΔH relative to the lowest isomer listed (kJ/mol)
O=C(O)[C@@H](Cc1ccccc1)Nc1ccccc1	0.0
O=C(NCc1ccccc1)OCc1ccccc1	2.4
O=C(N[C@@H](CO)c1ccccc1)c1ccccc1	17.6
O=C(O)[C@@H](NCc1ccccc1)c1ccccc1	21.2
N[C@@H](C(=O)OCc1ccccc1)c1ccccc1	35.1
Nc1ccc([C@@H]2CC[C@H](c3ccco3)C2=O)cc1	101.1
N=C(Cc1ccccc1)OCOc1ccccc1	105.1
Nc1ccc([C@@H](C=O)COc2ccccc2)cc1	106.5
O=CC[C@@H](Cc1ccncc1)Oc1ccccc1	123.5
N=C(COc1ccccc1)OCc1ccccc1	124.9
COc1ccc(C[C@@H](C=O)c2ccncc2)cc1	134.6
N#Cc1ccc(C(=O)CCC(=O)C2CCC2)cc1	145.5

**C7H11N5O (±1 kJ/mol)**

isomer	ΔH relative to the lowest isomer listed (kJ/mol)
NC[C@@H]1Nc2ncncc2[C@H]1NO	0.0
NC[C@@H]1Nc2ncncc2[C@@H]1NO	4.0

**C7H13F3NO2P (±1 kJ/mol)**

isomer	ΔH relative to the lowest isomer listed (kJ/mol)
CO/C(CP(C)C)=N/COC(F)(F)F	0.0
CO/C(CP(C)C)=N\COC(F)(F)F	11.9